Relaxed molecules, calculated positions (Å). Atoms in the order of the SMILES, hydrogens last

atom x y z
C1 1.09 -3.53 -0.71
C2 1.49 -2.45 -1.06
C3 1.92 -1.12 -1.49
C4 0.84 -0.41 -2.33
C5 -0.46 -0.28 -1.59
N6 -1.49 -0.78 -2.17
O7 -2.66 -0.61 -1.42
C8 -0.46 0.37 -0.26
C9 -0.91 -0.32 0.87
C10 -0.86 0.27 2.12
C11 -0.37 1.56 2.23
N12 -0.32 2.19 3.55
O13 0.09 3.34 3.62
O14 -0.68 1.52 4.51
C15 0.08 2.27 1.13
C16 0.04 1.67 -0.11
H17 0.76 -4.49 -0.41
H18 2.83 -1.20 -2.08
H19 2.16 -0.52 -0.61
H20 1.22 0.59 -2.59
H21 0.65 -0.95 -3.25
H22 -3.31 -1.02 -1.98
H23 -1.29 -1.33 0.76
H24 -1.19 -0.25 3.01
H25 0.45 3.28 1.26
H26 0.39 2.21 -0.98

Bonds of each atom but hydrogen, with their lengths:
C1: C2 1.20, H17 1.06
C2: C1 1.20, C3 1.46
C3: C2 1.46, C4 1.54, H18 1.09, H19 1.09
C4: C3 1.54, C5 1.50, H20 1.10, H21 1.08
C5: C4 1.50, N6 1.28, C8 1.48
N6: C5 1.28, O7 1.40
O7: N6 1.40, H22 0.95
C8: C5 1.48, C9 1.40, C16 1.40
C9: C8 1.40, C10 1.38, H23 1.08
C10: C9 1.38, C11 1.38, H24 1.08
C11: C10 1.38, N12 1.46, C15 1.38
N12: C11 1.46, O13 1.22, O14 1.22
O13: N12 1.22
O14: N12 1.22
C15: C11 1.38, C16 1.38, H25 1.08
C16: C8 1.40, C15 1.38, H26 1.08

Double bonds: C5=N6, N12=O13
Triple bond: C1#C2
Aromatic bonds: C8:C9, C8:C16, C9:C10, C10:C11, C11:C15, C15:C16

SMILES: C#CCC/C(=N/O)c1ccc([N+](=O)[O-])cc1


atom x y z
C1 2.74 2.79 -2.59
C2 1.31 2.72 -2.11
O3 0.41 3.32 -2.65
N4 1.11 1.90 -1.03
C5 -0.17 1.72 -0.48
C6 -0.42 0.95 0.55
C7 -0.69 0.18 1.57
C8 -1.04 -1.25 1.47
C9 -1.23 -2.01 2.62
C10 -1.56 -3.35 2.50
N11 -1.71 -3.98 1.33
C12 -1.53 -3.24 0.23
C13 -1.20 -1.89 0.24
H14 3.00 3.84 -2.72
H15 2.80 2.31 -3.57
H16 3.45 2.32 -1.91
H17 1.88 1.42 -0.61
H18 -0.94 2.28 -0.99
H19 -0.65 0.59 2.58
H20 -1.13 -1.56 3.60
H21 -1.71 -3.96 3.38
H22 -1.65 -3.76 -0.72
H23 -1.07 -1.35 -0.68

Bonds of each atom but hydrogen, with their lengths:
C1: C2 1.51, H14 1.09, H15 1.09, H16 1.09
C2: C1 1.51, O3 1.21, N4 1.37
O3: C2 1.21
N4: C2 1.37, C5 1.40, H17 1.00
C5: N4 1.40, C6 1.31, H18 1.08
C6: C5 1.31, C7 1.31
C7: C6 1.31, C8 1.48, H19 1.09
C8: C7 1.48, C9 1.39, C13 1.40
C9: C8 1.39, C10 1.39, H20 1.08
C10: C9 1.39, N11 1.34, H21 1.08
N11: C10 1.34, C12 1.34
C12: N11 1.34, C13 1.39, H22 1.09
C13: C8 1.40, C12 1.39, H23 1.07

Double bonds: C2=O3, C5=C6, C6=C7
Aromatic bonds: C8:C9, C8:C13, C9:C10, C10:N11, N11:C12, C12:C13

SMILES: CC(=O)NC=C=Cc1ccncc1


atom x y z
C1 3.11 0.21 2.62
C2 2.56 -0.23 1.49
C3 1.45 -1.23 1.44
C4 0.21 -0.70 0.76
O5 0.54 -0.43 -0.60
C6 -0.44 0.05 -1.38
C7 -1.71 0.32 -1.04
B8 -2.74 0.88 -2.06
O9 -2.50 1.13 -3.38
O10 -4.00 1.15 -1.60
H11 3.90 0.95 2.62
H12 2.78 -0.16 3.59
H13 2.90 0.16 0.54
H14 1.18 -1.54 2.45
H15 1.78 -2.12 0.90
H16 -0.60 -1.43 0.79
H17 -0.14 0.22 1.23
H18 -0.06 0.21 -2.38
H19 -2.05 0.14 -0.03
H20 -1.61 0.92 -3.67
H21 -4.56 1.49 -2.29

Bonds of each atom but hydrogen, with their lengths:
C1: C2 1.33, H11 1.08, H12 1.09
C2: C1 1.33, C3 1.49, H13 1.08
C3: C2 1.49, C4 1.51, H14 1.09, H15 1.09
C4: C3 1.51, O5 1.43, H16 1.09, H17 1.09
O5: C4 1.43, C6 1.34
C6: O5 1.34, C7 1.34, H18 1.08
C7: C6 1.34, B8 1.55, H19 1.08
B8: C7 1.55, O9 1.36, O10 1.37
O9: B8 1.36, H20 0.96
O10: B8 1.37, H21 0.95

Double bonds: C1=C2, C6=C7

SMILES: C=CCCO/C=C/B(O)O


atom x y z
C1 0.65 -0.38 -1.95
C2 0.12 -0.32 -0.87
C3 -0.51 -0.26 0.42
C4 0.02 0.58 1.47
N5 -0.97 1.13 0.93
H6 1.12 -0.43 -2.91
H7 -1.17 -1.08 0.67
H8 0.75 0.77 2.24

Bonds of each atom but hydrogen, with their lengths:
C1: C2 1.20, H6 1.07
C2: C1 1.20, C3 1.44
C3: C2 1.44, C4 1.45, N5 1.55, H7 1.08
C4: C3 1.45, N5 1.25, H8 1.08
N5: C3 1.55, C4 1.25

Double bond: C4=N5
Triple bond: C1#C2

SMILES: C#C[C@H]1C=N1


atom x y z
N1 1.55 -0.01 1.63
C2 1.60 -0.37 0.23
N3 0.43 -0.04 -0.59
C4 -0.87 -0.62 -0.27
C5 -1.77 0.42 -0.91
N6 -0.93 1.64 -0.91
N7 0.26 1.32 -0.73
H8 0.82 -0.51 2.13
H9 1.39 0.98 1.74
H10 1.76 -1.44 0.15
H11 2.44 0.14 -0.22
H12 -1.02 -0.68 0.81
H13 -0.96 -1.61 -0.71
H14 -2.70 0.61 -0.38
H15 -2.00 0.18 -1.95

Bonds of each atom but hydrogen, with their lengths:
N1: C2 1.45, H8 1.02, H9 1.01
C2: N1 1.45, N3 1.47, H10 1.08, H11 1.08
N3: C2 1.47, C4 1.46, N7 1.38
C4: N3 1.46, C5 1.52, H12 1.09, H13 1.09
C5: C4 1.52, N6 1.48, H14 1.09, H15 1.09
N6: C5 1.48, N7 1.25
N7: N3 1.38, N6 1.25

Double bond: N6=N7

SMILES: NCN1CCN=N1


atom x y z
C1 -0.83 -1.18 -2.55
C2 -0.22 -0.43 -1.83
C3 0.47 0.47 -0.92
C4 0.47 1.92 -1.41
O5 0.56 2.31 -2.53
O6 0.36 2.74 -0.35
C7 0.31 1.98 0.87
C8 -0.14 0.58 0.48
C9 0.28 -0.49 1.48
C10 -0.05 -1.90 1.02
O11 -1.42 -2.07 0.71
H12 -1.35 -1.83 -3.21
H13 1.52 0.17 -0.85
H14 -0.38 2.49 1.55
H15 1.31 1.97 1.32
H16 -1.22 0.58 0.37
H17 1.36 -0.42 1.65
H18 -0.22 -0.29 2.43
H19 0.18 -2.60 1.82
H20 0.57 -2.18 0.16
H21 -1.54 -1.81 -0.20

Bonds of each atom but hydrogen, with their lengths:
C1: C2 1.21, H12 1.06
C2: C1 1.21, C3 1.45
C3: C2 1.45, C4 1.53, C8 1.53, H13 1.09
C4: C3 1.53, O5 1.19, O6 1.34
O5: C4 1.19
O6: C4 1.34, C7 1.44
C7: O6 1.44, C8 1.52, H14 1.09, H15 1.10
C8: C3 1.53, C7 1.52, C9 1.52, H16 1.09
C9: C8 1.52, C10 1.52, H17 1.10, H18 1.09
C10: C9 1.52, O11 1.41, H19 1.09, H20 1.10
O11: C10 1.41, H21 0.95

Double bond: C4=O5
Triple bond: C1#C2

SMILES: C#C[C@H]1C(=O)OC[C@@H]1CCO


atom x y z
N1 3.50 2.94 0.99
C2 2.66 1.92 0.77
O3 2.31 1.10 1.60
C4 2.15 1.91 -0.69
O5 2.33 2.92 -1.36
C6 1.44 0.75 -1.24
C7 1.45 -0.47 -0.68
C8 0.71 -1.65 -1.24
O9 -0.04 -1.34 -2.40
C10 -0.16 -2.29 -0.15
C11 -1.28 -1.37 0.28
C12 -2.54 -1.48 -0.31
C13 -3.57 -0.61 0.04
C14 -3.34 0.38 0.99
C15 -2.09 0.50 1.59
C16 -1.06 -0.37 1.23
H17 3.62 3.63 0.27
H18 3.83 3.10 1.93
H19 0.94 0.93 -2.17
H20 1.99 -0.64 0.24
H21 1.45 -2.39 -1.56
H22 -0.81 -0.83 -2.12
H23 -0.57 -3.21 -0.55
H24 0.47 -2.54 0.70
H25 -2.72 -2.26 -1.04
H26 -4.54 -0.70 -0.42
H27 -4.14 1.06 1.27
H28 -1.91 1.26 2.33
H29 -0.09 -0.26 1.69

Bonds of each atom but hydrogen, with their lengths:
N1: C2 1.34, H17 1.00, H18 1.01
C2: N1 1.34, O3 1.22, C4 1.55
O3: C2 1.22
C4: C2 1.55, O5 1.23, C6 1.47
O5: C4 1.23
C6: C4 1.47, C7 1.34, H19 1.07
C7: C6 1.34, C8 1.50, H20 1.08
C8: C7 1.50, O9 1.42, C10 1.53, H21 1.09
O9: C8 1.42, H22 0.97
C10: C8 1.53, C11 1.51, H23 1.08, H24 1.09
C11: C10 1.51, C12 1.40, C16 1.40
C12: C11 1.40, C13 1.39, H25 1.08
C13: C12 1.39, C14 1.39, H26 1.08
C14: C13 1.39, C15 1.39, H27 1.09
C15: C14 1.39, C16 1.40, H28 1.08
C16: C11 1.40, C15 1.40, H29 1.08

Double bonds: C2=O3, C4=O5, C6=C7
Aromatic bonds: C11:C12, C11:C16, C12:C13, C13:C14, C14:C15, C15:C16

SMILES: NC(=O)C(=O)/C=C/[C@H](O)Cc1ccccc1


atom x y z
C1 1.54 -1.12 0.04
S2 0.33 -0.77 1.28
O3 0.96 -0.07 2.36
O4 -0.40 -1.98 1.52
C5 -0.82 0.36 0.51
C6 -0.25 1.54 -0.29
C7 -0.92 0.88 -1.51
O8 -1.01 1.11 -2.68
N9 -1.40 -0.14 -0.72
H10 2.14 -0.24 -0.15
H11 2.15 -1.91 0.46
H12 1.04 -1.47 -0.86
H13 -1.52 0.60 1.31
H14 -0.67 2.51 -0.03
H15 0.84 1.62 -0.34
H16 -2.01 -0.92 -0.90

Bonds of each atom but hydrogen, with their lengths:
C1: S2 1.77, H10 1.08, H11 1.08, H12 1.09
S2: C1 1.77, O3 1.43, O4 1.43, C5 1.79
O3: S2 1.43
O4: S2 1.43
C5: S2 1.79, C6 1.54, N9 1.45, H13 1.09
C6: C5 1.54, C7 1.54, H14 1.09, H15 1.09
C7: C6 1.54, O8 1.20, N9 1.38
O8: C7 1.20
N9: C5 1.45, C7 1.38, H16 1.01

Double bonds: S2=O3, S2=O4, C7=O8

SMILES: CS(=O)(=O)[C@H]1CC(=O)N1